**Computed conformers (isolated molecules, atoms numbered as in the SMILES, hydrogens last, ±0.1 kcal/mol)**

O=C(O)[C@@H]1CCN([N+](=O)[O-])C1

conformer	shape	ΔE (kcal/mol)
1	O1-C2-O3-H12 1°; O1-C2-C4-C5 5°; C6-N7-N8-O9 -164°	0.00
2	O1-C2-O3-H12 0°; O1-C2-C4-C5 104°; C6-N7-N8-O9 -18°	0.06
3	O1-C2-O3-H12 0°; O1-C2-C4-C5 3°; C6-N7-N8-O9 165°	0.29
4	O1-C2-O3-H12 0°; O1-C2-C4-C5 63°; C6-N7-N8-O9 22°	0.41
5	O1-C2-O3-H12 0°; O1-C2-C4-C5 112°; C6-N7-N8-O9 161°	0.64

CC(C)N(C)Nc1c[nH]cn1

conformer	shape	ΔE (kcal/mol)
1	C1-C2-N4-C5 -69°; C2-N4-N6-C7 146°; N4-N6-C7-C8 -27°	0.00
2	C1-C2-N4-C5 175°; C2-N4-N6-C7 151°; N4-N6-C7-C8 -27°	0.08
3	C1-C2-N4-C5 59°; C2-N4-N6-C7 -148°; N4-N6-C7-C8 26°	0.90
4	C1-C2-N4-C5 -73°; C2-N4-N6-C7 -80°; N4-N6-C7-C8 -27°	1.21

C[Si](C)(C)CNC(=O)[C@@H](N)c1ccc(C#N)cc1

conformer	shape	ΔE (kcal/mol)
1	C1-Si2-C5-N6 59°; Si2-C5-N6-C7 92°; C5-N6-C7-O8 9°; N6-C7-C9-N10 -25°; C7-C9-N10-H32 173°	0.00
2	C1-Si2-C5-N6 21°; Si2-C5-N6-C7 59°; C5-N6-C7-O8 3°; N6-C7-C9-N10 -23°; C7-C9-N10-H32 172°	0.59
3	C1-Si2-C5-N6 62°; Si2-C5-N6-C7 94°; C5-N6-C7-O8 3°; N6-C7-C9-N10 -144°; C7-C9-N10-H32 -37°	2.19
4	C1-Si2-C5-N6 60°; Si2-C5-N6-C7 -95°; C5-N6-C7-O8 -9°; N6-C7-C9-N10 149°; C7-C9-N10-H32 32°	2.20

C=C[C@H]1C=C[C@@H](OC(F)(F)F)C=C1

conformer	shape	ΔE (kcal/mol)
1	C1-C2-C3-C4 118°; C5-C6-O7-C8 -117°; C6-O7-C8-F9 -60°	0.00
2	C1-C2-C3-C4 -14°; C5-C6-O7-C8 -124°; C6-O7-C8-F9 -179°	0.83
3	C1-C2-C3-C4 117°; C5-C6-O7-C8 48°; C6-O7-C8-F9 166°	1.71
4	C1-C2-C3-C4 -15°; C5-C6-O7-C8 75°; C6-O7-C8-F9 71°	2.67

C=C(C)CC(=O)C[C@@H](O)CF

conformer	shape	ΔE (kcal/mol)
1	C1-C2-C4-C5 107°; C2-C4-C5-O6 96°; C4-C5-C7-C8 166°; C5-C7-C8-O9 63°; C7-C8-O9-H22 -61°; hydrogen bond O9-H···O6 2.07 Å	0.00
2	C1-C2-C4-C5 117°; C2-C4-C5-O6 117°; C4-C5-C7-C8 -167°; C5-C7-C8-O9 -58°; C7-C8-O9-H22 54°; hydrogen bond O9-H···O6 2.02 Å	0.60
3	C1-C2-C4-C5 -111°; C2-C4-C5-O6 1°; C4-C5-C7-C8 172°; C5-C7-C8-O9 63°; C7-C8-O9-H22 -63°; hydrogen bond O9-H···O6 2.09 Å	0.62
4	C1-C2-C4-C5 107°; C2-C4-C5-O6 91°; C4-C5-C7-C8 171°; C5-C7-C8-O9 169°; C7-C8-O9-H22 174°	1.32
5	C1-C2-C4-C5 -19°; C2-C4-C5-O6 103°; C4-C5-C7-C8 -168°; C5-C7-C8-O9 -57°; C7-C8-O9-H22 55°; hydrogen bond O9-H···O6 2.02 Å	1.86

CC(=O)NCOC(=O)OCC=O

conformer	shape	ΔE (kcal/mol)
1	C1-C2-N4-C5 -173°; C2-N4-C5-O6 90°; N4-C5-O6-C7 69°; C5-O6-C7-O8 -3°; O6-C7-O9-C10 -174°	0.00
2	C1-C2-N4-C5 14°; C2-N4-C5-O6 75°; N4-C5-O6-C7 -171°; C5-O6-C7-O8 -3°; O6-C7-O9-C10 -171°	3.15
3	C1-C2-N4-C5 174°; C2-N4-C5-O6 -87°; N4-C5-O6-C7 -179°; C5-O6-C7-O8 2°; O6-C7-O9-C10 -179°	3.38
4	C1-C2-N4-C5 14°; C2-N4-C5-O6 75°; N4-C5-O6-C7 71°; C5-O6-C7-O8 2°; O6-C7-O9-C10 180°	3.74
5	C1-C2-N4-C5 -167°; C2-N4-C5-O6 71°; N4-C5-O6-C7 -145°; C5-O6-C7-O8 -15°; O6-C7-O9-C10 -5°	3.80